## Calculated enthalpies of isomers (isolated molecules, 298.15 K, machine-learned potential, ±0.3 kcal/mol)

### C6H12N2O2

| isomer | enthalpy above the lowest of these (kcal/mol) |
| --- | --- |
| C[C@H]1CCC[C@H]([N+](=O)[O-])N1 | 0.0 |
| C[C@H]1CCC[C@@H]([N+](=O)[O-])N1 | 3.5 |

### C13H15F3O

| isomer | enthalpy above the lowest of these (kcal/mol) |
| --- | --- |
| CO[C@H]1CC[C@@H](c2ccc(C(F)(F)F)cc2)C1 | 0.0 |
| CO[C@H]1CC[C@H](c2ccc(C(F)(F)F)cc2)C1 | 0.7 |

### C19H35N

| isomer | enthalpy above the lowest of these (kcal/mol) |
| --- | --- |
| C1CCC(CN[C@H]2CCC[C@H]3CCCCC[C@@H]3C2)CC1 | 0.0 |
| C1CCC(CN[C@H]2CCC[C@H]3CCCCC[C@H]3C2)CC1 | 3.5 |
| C1CCC(CN[C@H]2CCC[C@@H]3CCCCC[C@H]3C2)CC1 | 4.0 |